Conformers (calculated, gas phase, atoms numbered as in the SMILES, hydrogens last, machine-learned potential, ±0.4 kJ/mol):

CC[C@]1(NN)NCC[C@]23CC[C@@H](F)[C@]2(OC(F)(F)F)CSC[C@H]13

conformer	shape	relative energy (kJ/mol)
1	C1-C2-C3-N4 -61°; C2-C3-N4-N5 -54°; C3-N4-N5-H30 90°; C12-C14-O15-C16 -65°; C14-O15-C16-F17 -151°; C2 on C3 equatorial; N4 on C3 axial; C10 on C9 axial; C14 on C9 equatorial; C22 on C23 axial; C8 on C9 axial; C10 on C9 equatorial; C12 on C14 equatorial; O15 on C14 axial; C3 on C23 equatorial	0.0
2	C1-C2-C3-N4 148°; C2-C3-N4-N5 -62°; C3-N4-N5-H30 -147°; C12-C14-O15-C16 -66°; C14-O15-C16-F17 -151°; C2 on C3 equatorial; N4 on C3 axial; C10 on C9 axial; C14 on C9 equatorial; C22 on C23 axial; C8 on C9 axial; C10 on C9 equatorial; C12 on C14 equatorial; O15 on C14 axial; C3 on C23 equatorial	16.7
3	C1-C2-C3-N4 145°; C2-C3-N4-N5 -63°; C3-N4-N5-H30 -86°; C12-C14-O15-C16 -65°; C14-O15-C16-F17 -151°; C2 on C3 equatorial; N4 on C3 axial; C10 on C9 axial; C14 on C9 equatorial; C22 on C23 axial; C8 on C9 axial; C10 on C9 equatorial; C12 on C14 equatorial; O15 on C14 axial; C3 on C23 equatorial	21.6
4	C1-C2-C3-N4 -72°; C2-C3-N4-N5 75°; C3-N4-N5-H30 98°; C12-C14-O15-C16 -65°; C14-O15-C16-F17 -30°; C2 on C3 equatorial; N4 on C3 axial; C10 on C9 axial; C14 on C9 equatorial; C22 on C23 axial; C8 on C9 axial; C10 on C9 equatorial; C12 on C14 equatorial; O15 on C14 axial; C3 on C23 equatorial	24.1
5	C1-C2-C3-N4 -51°; C2-C3-N4-N5 -75°; C3-N4-N5-H30 81°; C12-C14-O15-C16 -62°; C14-O15-C16-F17 -153°	31.0

CC[C@]1(NN)NCC[C@]23CC[C@@H](F)[C@]2(OC(F)(F)F)CSC[C@@H]13

conformer	shape	relative energy (kJ/mol)
1	C1-C2-C3-N4 59°; C2-C3-N4-N5 60°; C3-N4-N5-H30 152°; C12-C14-O15-C16 -71°; C14-O15-C16-F17 -22°	0.0
2	C1-C2-C3-N4 -62°; C2-C3-N4-N5 -69°; C3-N4-N5-H30 155°; C12-C14-O15-C16 -71°; C14-O15-C16-F17 -143°	0.8
3	C1-C2-C3-N4 64°; C2-C3-N4-N5 71°; C3-N4-N5-H30 -87°; C12-C14-O15-C16 -71°; C14-O15-C16-F17 100°	6.6
4	C1-C2-C3-N4 -36°; C2-C3-N4-N5 -55°; C3-N4-N5-H30 -89°; C12-C14-O15-C16 -70°; C14-O15-C16-F17 100°	7.7